Bond dissociation enthalpies, calculated (gas phase, 298.15 K, machine-learned potential, ±0.5 kcal/mol):

**CC(=O)NN1CC(OC(C)=O)CC1=O**

{"bond": "C-O", "radicals_formed": "CC(=O)NN1CC([O])CC1=O + acetyl radical, C[C]=O", "bond_dissociation_enthalpy_kcal_per_mol": 100.9}
{"bond": "C-H", "radicals_formed": "CC(=O)NN1C[C](OC(C)=O)CC1=O + hydrogen atom, [H]", "bond_dissociation_enthalpy_kcal_per_mol": 99.6}
{"bond": "C-H", "radicals_formed": "[CH2]C(=O)NN1CC(OC(C)=O)CC1=O + hydrogen atom, [H]", "bond_dissociation_enthalpy_kcal_per_mol": 98.8}
{"bond": "C-H", "radicals_formed": "[CH2]C(=O)OC1CC(=O)N(NC(C)=O)C1 + hydrogen atom, [H]", "bond_dissociation_enthalpy_kcal_per_mol": 98.5}
{"bond": "C-H", "radicals_formed": "CC(=O)NN1CC(OC(C)=O)[CH]C1=O + hydrogen atom, [H]", "bond_dissociation_enthalpy_kcal_per_mol": 97.8}
{"bond": "C-H", "radicals_formed": "CC(=O)NN1[CH]C(OC(C)=O)CC1=O + hydrogen atom, [H]", "bond_dissociation_enthalpy_kcal_per_mol": 95.1}
{"bond": "C-C", "radicals_formed": "CC(=O)NN1CC(O[C]=O)CC1=O + methyl radical, [CH3]", "bond_dissociation_enthalpy_kcal_per_mol": 94.8}
{"bond": "N-H", "radicals_formed": "CC(=O)[N]N1CC(OC(C)=O)CC1=O + hydrogen atom, [H]", "bond_dissociation_enthalpy_kcal_per_mol": 91.3}
{"bond": "C-C", "radicals_formed": "methyl radical, [CH3] + CC(=O)OC1CC(=O)N(N[C]=O)C1", "bond_dissociation_enthalpy_kcal_per_mol": 90.5}
{"bond": "C-O", "radicals_formed": "CC(=O)NN1C[CH]CC1=O + CC([O])=O", "bond_dissociation_enthalpy_kcal_per_mol": 88.7}
{"bond": "N-N", "radicals_formed": "CC([NH])=O + CC(=O)OC1C[N]C(=O)C1", "bond_dissociation_enthalpy_kcal_per_mol": 82.4}
{"bond": "C-N", "radicals_formed": "acetyl radical, C[C]=O + CC(=O)OC1CC(=O)N([NH])C1", "bond_dissociation_enthalpy_kcal_per_mol": 75.3}

**C=NCC1CO1**

{"bond": "C-H", "radicals_formed": "C=NCC1[CH]O1 + hydrogen atom, [H]", "bond_dissociation_enthalpy_kcal_per_mol": 103.5}
{"bond": "C-H", "radicals_formed": "C=NC[C]1CO1 + hydrogen atom, [H]", "bond_dissociation_enthalpy_kcal_per_mol": 102.9}
{"bond": "C-H", "radicals_formed": "[CH]=NCC1CO1 + hydrogen atom, [H]", "bond_dissociation_enthalpy_kcal_per_mol": 97.8}
{"bond": "C-H", "radicals_formed": "C=N[CH]C1CO1 + hydrogen atom, [H]", "bond_dissociation_enthalpy_kcal_per_mol": 84.3}
{"bond": "C-C", "radicals_formed": "[CH2]N=C + [CH]1CO1", "bond_dissociation_enthalpy_kcal_per_mol": 83.8}
{"bond": "C-N", "radicals_formed": "C=[N] + [CH2]C1CO1", "bond_dissociation_enthalpy_kcal_per_mol": 70.9}

**CC(=O)Cc1cc[nH]n1**

{"bond": "C-H", "radicals_formed": "CC(=O)Cc1[c]c[nH]n1 + hydrogen atom, [H]", "bond_dissociation_enthalpy_kcal_per_mol": 121.2}
{"bond": "C-H", "radicals_formed": "CC(=O)Cc1c[c][nH]n1 + hydrogen atom, [H]", "bond_dissociation_enthalpy_kcal_per_mol": 119.5}
{"bond": "N-H", "radicals_formed": "CC(=O)CC1=N[N]C=C1 + hydrogen atom, [H]", "bond_dissociation_enthalpy_kcal_per_mol": 106.4}
{"bond": "C-C", "radicals_formed": "[CH2]C(C)=O + [c]1cc[nH]n1", "bond_dissociation_enthalpy_kcal_per_mol": 103.3}
{"bond": "C-H", "radicals_formed": "[CH2]C(=O)Cc1cc[nH]n1 + hydrogen atom, [H]", "bond_dissociation_enthalpy_kcal_per_mol": 96.0}
{"bond": "C-H", "radicals_formed": "CC(=O)[CH]c1cc[nH]n1 + hydrogen atom, [H]", "bond_dissociation_enthalpy_kcal_per_mol": 86.1}
{"bond": "C-C", "radicals_formed": "methyl radical, [CH3] + O=[C]Cc1cc[nH]n1", "bond_dissociation_enthalpy_kcal_per_mol": 85.2}
{"bond": "C-C", "radicals_formed": "acetyl radical, C[C]=O + [CH2]c1cc[nH]n1", "bond_dissociation_enthalpy_kcal_per_mol": 73.8}

**NCc1[nH]cnc1C#CCC(=O)NCO**

{"bond": "C-C", "radicals_formed": "NCc1[c]nc[nH]1 + [C]#CCC(=O)NCO", "bond_dissociation_enthalpy_kcal_per_mol": 147.1}
{"bond": "C-H", "radicals_formed": "NCc1[nH][c]nc1C#CCC(=O)NCO + hydrogen atom, [H]", "bond_dissociation_enthalpy_kcal_per_mol": 117.0}
{"bond": "C-C", "radicals_formed": "[C]#Cc1nc[nH]c1CN + [CH2]C(=O)NCO", "bond_dissociation_enthalpy_kcal_per_mol": 115.8}
{"bond": "N-H", "radicals_formed": "NCc1[nH]cnc1C#CCC(=O)[N]CO + hydrogen atom, [H]", "bond_dissociation_enthalpy_kcal_per_mol": 112.1}
{"bond": "C-C", "radicals_formed": "[CH2]N + O=C(CC#Cc1[c][nH]cn1)NCO", "bond_dissociation_enthalpy_kcal_per_mol": 107.6}
{"bond": "O-H", "radicals_formed": "NCc1[nH]cnc1C#CCC(=O)NC[O] + hydrogen atom, [H]", "bond_dissociation_enthalpy_kcal_per_mol": 107.6}
{"bond": "C-N", "radicals_formed": "[NH]C(=O)CC#Cc1nc[nH]c1CN + [CH2]O", "bond_dissociation_enthalpy_kcal_per_mol": 101.6}
{"bond": "C-N", "radicals_formed": "NCc1[nH]cnc1C#CC[C]=O + [NH]CO", "bond_dissociation_enthalpy_kcal_per_mol": 100.9}
{"bond": "N-H", "radicals_formed": "[NH]Cc1[nH]cnc1C#CCC(=O)NCO + hydrogen atom, [H]", "bond_dissociation_enthalpy_kcal_per_mol": 100.3}
{"bond": "N-H", "radicals_formed": "NCC1=C(C#CCC(=O)NCO)N=C[N]1 + hydrogen atom, [H]", "bond_dissociation_enthalpy_kcal_per_mol": 93.1}
{"bond": "C-O", "radicals_formed": "[CH2]NC(=O)CC#Cc1nc[nH]c1CN + hydroxyl radical, [OH]", "bond_dissociation_enthalpy_kcal_per_mol": 92.5}
{"bond": "C-H", "radicals_formed": "NCc1[nH]cnc1C#CCC(=O)N[CH]O + hydrogen atom, [H]", "bond_dissociation_enthalpy_kcal_per_mol": 92.3}
{"bond": "C-H", "radicals_formed": "NCc1[nH]cnc1C#C[CH]C(=O)NCO + hydrogen atom, [H]", "bond_dissociation_enthalpy_kcal_per_mol": 82.7}
{"bond": "C-H", "radicals_formed": "N[CH]c1[nH]cnc1C#CCC(=O)NCO + hydrogen atom, [H]", "bond_dissociation_enthalpy_kcal_per_mol": 82.4}
{"bond": "C-C", "radicals_formed": "[CH2]C#Cc1nc[nH]c1CN + O=[C]NCO", "bond_dissociation_enthalpy_kcal_per_mol": 76.8}
{"bond": "C-N", "radicals_formed": "amino radical, [NH2] + [CH2]c1[nH]cnc1C#CCC(=O)NCO", "bond_dissociation_enthalpy_kcal_per_mol": 72.4}

**CC(C)(C)c1c[nH]c(=O)nc1N**

{"bond": "C-H", "radicals_formed": "CC(C)(C)c1[c][nH]c(=O)nc1N + hydrogen atom, [H]", "bond_dissociation_enthalpy_kcal_per_mol": 110.6}
{"bond": "N-H", "radicals_formed": "CC(C)(C)c1c[nH]c(=O)nc1[NH] + hydrogen atom, [H]", "bond_dissociation_enthalpy_kcal_per_mol": 102.9}
{"bond": "C-N", "radicals_formed": "CC(C)(C)c1[c]nc(=O)[nH]c1 + amino radical, [NH2]", "bond_dissociation_enthalpy_kcal_per_mol": 101.6}
{"bond": "N-H", "radicals_formed": "CC(C)(C)C1=C[N]C(=O)N=C1N + hydrogen atom, [H]", "bond_dissociation_enthalpy_kcal_per_mol": 100.8}
{"bond": "C-H", "radicals_formed": "[CH2]C(C)(C)c1c[nH]c(=O)nc1N + hydrogen atom, [H]", "bond_dissociation_enthalpy_kcal_per_mol": 99.2}
{"bond": "C-C", "radicals_formed": "tert-butyl radical, C[C](C)C + Nc1[c]c[nH]c(=O)n1", "bond_dissociation_enthalpy_kcal_per_mol": 99.0}
{"bond": "C-C", "radicals_formed": "methyl radical, [CH3] + C[C](C)c1c[nH]c(=O)nc1N", "bond_dissociation_enthalpy_kcal_per_mol": 76.2}

**COC(C)=NCC=O**

{"bond": "C-H", "radicals_formed": "[CH2]OC(C)=NCC=O + hydrogen atom, [H]", "bond_dissociation_enthalpy_kcal_per_mol": 99.2}
{"bond": "C-O", "radicals_formed": "methoxy radical, C[O] + C[C]=NCC=O", "bond_dissociation_enthalpy_kcal_per_mol": 97.2}
{"bond": "C-C", "radicals_formed": "CO[C]=NCC=O + methyl radical, [CH3]", "bond_dissociation_enthalpy_kcal_per_mol": 96.1}
{"bond": "C-H", "radicals_formed": "[CH2]C(=NCC=O)OC + hydrogen atom, [H]", "bond_dissociation_enthalpy_kcal_per_mol": 95.8}
{"bond": "C-H", "radicals_formed": "COC(C)=NC[C]=O + hydrogen atom, [H]", "bond_dissociation_enthalpy_kcal_per_mol": 89.0}
{"bond": "C-H", "radicals_formed": "COC(C)=N[CH]C=O + hydrogen atom, [H]", "bond_dissociation_enthalpy_kcal_per_mol": 79.2}
{"bond": "C-O", "radicals_formed": "methyl radical, [CH3] + CC([O])=NCC=O", "bond_dissociation_enthalpy_kcal_per_mol": 73.4}
{"bond": "C-N", "radicals_formed": "COC(C)=[N] + [CH2]C=O", "bond_dissociation_enthalpy_kcal_per_mol": 72.6}
{"bond": "C-C", "radicals_formed": "[CH2]N=C(C)OC + formyl radical, [CH]=O", "bond_dissociation_enthalpy_kcal_per_mol": 72.1}

**O=C(Cc1ccccc1)C(=O)c1ccc(F)cc1**

{"bond": "C-F", "radicals_formed": "O=C(Cc1ccccc1)C(=O)c1cc[c]cc1 + fluorine atom, [F]", "bond_dissociation_enthalpy_kcal_per_mol": 126.9}
{"bond": "C-H", "radicals_formed": "O=C(Cc1ccccc1)C(=O)c1c[c]c(F)cc1 + hydrogen atom, [H]", "bond_dissociation_enthalpy_kcal_per_mol": 115.3}
{"bond": "C-H", "radicals_formed": "O=C(Cc1ccccc1)C(=O)c1[c]cc(F)cc1 + hydrogen atom, [H]", "bond_dissociation_enthalpy_kcal_per_mol": 113.1}
{"bond": "C-H", "radicals_formed": "O=C(Cc1cc[c]cc1)C(=O)c1ccc(F)cc1 + hydrogen atom, [H]", "bond_dissociation_enthalpy_kcal_per_mol": 113.0}
{"bond": "C-H", "radicals_formed": "O=C(Cc1[c]cccc1)C(=O)c1ccc(F)cc1 + hydrogen atom, [H]", "bond_dissociation_enthalpy_kcal_per_mol": 113.0}
{"bond": "C-H", "radicals_formed": "O=C(Cc1c[c]ccc1)C(=O)c1ccc(F)cc1 + hydrogen atom, [H]", "bond_dissociation_enthalpy_kcal_per_mol": 112.8}
{"bond": "C-C", "radicals_formed": "O=[C]C(=O)Cc1ccccc1 + Fc1cc[c]cc1", "bond_dissociation_enthalpy_kcal_per_mol": 98.3}
{"bond": "C-C", "radicals_formed": "[CH2]C(=O)C(=O)c1ccc(F)cc1 + phenyl radical, [c]1ccccc1", "bond_dissociation_enthalpy_kcal_per_mol": 96.8}
{"bond": "C-H", "radicals_formed": "O=C([CH]c1ccccc1)C(=O)c1ccc(F)cc1 + hydrogen atom, [H]", "bond_dissociation_enthalpy_kcal_per_mol": 83.2}
{"bond": "C-C", "radicals_formed": "O=[C]Cc1ccccc1 + O=[C]c1ccc(F)cc1", "bond_dissociation_enthalpy_kcal_per_mol": 74.2}
{"bond": "C-C", "radicals_formed": "O=[C]C(=O)c1ccc(F)cc1 + benzyl radical, [CH2]c1ccccc1", "bond_dissociation_enthalpy_kcal_per_mol": 70.8}